# Calculated conformers (isolated molecules, atoms numbered as in the SMILES, hydrogens last, machine-learned potential, ±0.4 kJ/mol)

## C=CC/C=C/[C@H](O)SC

| conformer | shape | relative energy (kJ/mol) |
| --- | --- | --- |
| 1 | C1-C2-C3-C4 7°; C2-C3-C4-C5 -118°; C4-C5-C6-O7 5°; C5-C6-O7-H18 -172°; C5-C6-S8-C9 57° | 0.00 |
| 2 | C1-C2-C3-C4 -117°; C2-C3-C4-C5 7°; C4-C5-C6-O7 5°; C5-C6-O7-H18 -173°; C5-C6-S8-C9 57° | 1.37 |
| 3 | C1-C2-C3-C4 -116°; C2-C3-C4-C5 -116°; C4-C5-C6-O7 -1°; C5-C6-O7-H18 -66°; C5-C6-S8-C9 -170° | 2.49 |
| 4 | C1-C2-C3-C4 -123°; C2-C3-C4-C5 120°; C4-C5-C6-O7 6°; C5-C6-O7-H18 -172°; C5-C6-S8-C9 57° | 2.92 |
| 5 | C1-C2-C3-C4 12°; C2-C3-C4-C5 -116°; C4-C5-C6-O7 0°; C5-C6-O7-H18 -69°; C5-C6-S8-C9 -170° | 3.36 |

## C=CC/C=C\[C@H](O)SC

| conformer | shape | relative energy (kJ/mol) |
| --- | --- | --- |
| 1 | C1-C2-C3-C4 -114°; C2-C3-C4-C5 -107°; C4-C5-C6-O7 -162°; C5-C6-O7-H18 -173°; C5-C6-S8-C9 51° | 0.00 |
| 2 | C1-C2-C3-C4 -116°; C2-C3-C4-C5 -109°; C4-C5-C6-O7 -155°; C5-C6-O7-H18 -66°; C5-C6-S8-C9 -176° | 0.54 |
| 3 | C1-C2-C3-C4 -10°; C2-C3-C4-C5 99°; C4-C5-C6-O7 -155°; C5-C6-O7-H18 -174°; C5-C6-S8-C9 52° | 1.08 |
| 4 | C1-C2-C3-C4 -11°; C2-C3-C4-C5 97°; C4-C5-C6-O7 -148°; C5-C6-O7-H18 -67°; C5-C6-S8-C9 -176° | 1.59 |
| 5 | C1-C2-C3-C4 12°; C2-C3-C4-C5 -86°; C4-C5-C6-O7 -111°; C5-C6-O7-H18 -63°; C5-C6-S8-C9 -172° | 1.87 |

## CC#C[C@H](O)/C=C\C#N

| conformer | shape | relative energy (kJ/mol) |
| --- | --- | --- |
| 1 | C3-C4-O5-H14 43°; C3-C4-C6-C7 -110° | 0.00 |
| 2 | C3-C4-O5-H14 44°; C3-C4-C6-C7 -110° | 0.04 |
| 3 | C3-C4-O5-H14 171°; C3-C4-C6-C7 -122° | 3.12 |
| 4 | C3-C4-O5-H14 -48°; C3-C4-C6-C7 100° | 4.82 |